**Enthalpies of homolysis, calculated (isolated molecules, 298.15 K, some bonds left out, ±1.9 kJ/mol)**

CC(=C=O)C1CCC1

bond  radicals formed                           enthalpy of homolysis (kJ/mol)
C-C   [CH3] (methyl radical) + O=C=[C]C1CCC1    372.2
C-H   CC(=C=O)[C]1CCC1 + [H] (hydrogen atom)    372.6
C-H   [CH2]C(=C=O)C1CCC1 + [H] (hydrogen atom)  376.4
C-C   C[C]=C=O + [CH]1CCC1                      378.3
C-H   CC(=C=O)C1C[CH]C1 + [H] (hydrogen atom)   418.9
C-H   CC(=C=O)C1[CH]CC1 + [H] (hydrogen atom)   420.2

OC(O)Cl

bond  radicals formed                    enthalpy of homolysis (kJ/mol)
C-Cl  O[CH]O + [Cl] (chlorine atom)      362.4
C-H   O[C](O)Cl + [H] (hydrogen atom)    405.0
C-O   [OH] (hydroxyl radical) + O[CH]Cl  415.3

O=C=CCc1ccco1

bond  radicals formed                         enthalpy of homolysis (kJ/mol)
C-C   [CH]=C=O + [CH2]c1ccco1                 317.7
C-H   O=C=C[CH]c1ccco1 + [H] (hydrogen atom)  321.6
C-C   [CH2]C=C=O + [c]1ccco1                  417.4
C-H   O=C=[C]Cc1ccco1 + [H] (hydrogen atom)   428.2
C-H   O=C=CCc1cc[c]o1 + [H] (hydrogen atom)   499.8
C-H   O=C=CCc1c[c]co1 + [H] (hydrogen atom)   501.3
C-H   O=C=CCc1[c]cco1 + [H] (hydrogen atom)   501.7

Cc1cccnc1N

bond  radicals formed                       enthalpy of homolysis (kJ/mol)
C-H   [CH2]c1cccnc1N + [H] (hydrogen atom)  374.2
N-H   Cc1cccnc1[NH] + [H] (hydrogen atom)   393.5
C-C   [CH3] (methyl radical) + Nc1[c]cccn1  435.8
C-N   Cc1[c]nccc1 + [NH2] (amino radical)   439.5
C-H   Cc1cc[c]nc1N + [H] (hydrogen atom)    450.9
C-H   Cc1[c]ccnc1N + [H] (hydrogen atom)    468.7
C-H   Cc1c[c]cnc1N + [H] (hydrogen atom)    477.9

C=C(O)CC#CC

bond  radicals formed                        enthalpy of homolysis (kJ/mol)
C-H   C=C(O)[CH]C#CC + [H] (hydrogen atom)   337.7
O-H   C=C([O])CC#CC + [H] (hydrogen atom)    354.3
C-C   C=[C]O + [CH2]C#CC                     376.3
C-H   [CH2]C#CCC(=C)O + [H] (hydrogen atom)  381.0
C-O   C=[C]CC#CC + [OH] (hydroxyl radical)   462.1
C-C   [CH2]C(=C)O + [C]#CC                   467.3
C-H   [CH]=C(O)CC#CC + [H] (hydrogen atom)   475.9
C-C   [C]#CCC(=C)O + [CH3] (methyl radical)  526.2

C=CCC(Cl)CC

bond  radicals formed                          enthalpy of homolysis (kJ/mol)
C-C   [CH2]C=C (allyl radical) + CC[CH]Cl      308.7
C-Cl  C=CC[CH]CC + [Cl] (chlorine atom)        359.8
C-H   C=C[CH]C(Cl)CC + [H] (hydrogen atom)     360.3
C-C   C=CC[CH]Cl + [CH2]C (ethyl radical)      369.8
C-C   [CH2]C(Cl)CC=C + [CH3] (methyl radical)  375.7
C-H   C=CC[C](Cl)CC + [H] (hydrogen atom)      404.3
C-H   C=CCC(Cl)[CH]C + [H] (hydrogen atom)     409.1
C-C   [CH]=C (vinyl radical) + [CH2]C(Cl)CC    418.9
C-H   [CH2]CC(Cl)CC=C + [H] (hydrogen atom)    425.9
C-H   C=[C]CC(Cl)CC + [H] (hydrogen atom)      452.3
C-H   [CH]=CCC(Cl)CC + [H] (hydrogen atom)     465.3

CC(C)C1CCN(O)C1

bond  radicals formed                            enthalpy of homolysis (kJ/mol)
N-O   CC(C)C1CC[N]C1 + [OH] (hydroxyl radical)   249.1
O-H   CC(C)C1CCN([O])C1 + [H] (hydrogen atom)    302.7
C-C   C[CH]C (isopropyl radical) + ON1C[CH]CC1   358.2
C-C   [CH3] (methyl radical) + C[CH]C1CCN(O)C1   369.7
C-H   CC(C)C1[CH]N(O)CC1 + [H] (hydrogen atom)   388.0
C-H   CC(C)C1C[CH]N(O)C1 + [H] (hydrogen atom)   388.7
C-H   CC(C)[C]1CCN(O)C1 + [H] (hydrogen atom)    403.8
C-H   C[C](C)C1CCN(O)C1 + [H] (hydrogen atom)    407.5
C-H   CC(C)C1[CH]CN(O)C1 + [H] (hydrogen atom)   409.4
C-H   [CH2]C(C)C1CCN(O)C1 + [H] (hydrogen atom)  426.0

CCc1cncnc1C

bond  radicals formed                          enthalpy of homolysis (kJ/mol)
C-C   [CH3] (methyl radical) + [CH2]c1cncnc1C  325.3
C-H   C[CH]c1cncnc1C + [H] (hydrogen atom)     367.0
C-H   [CH2]c1ncncc1CC + [H] (hydrogen atom)    384.0
C-C   CCc1[c]ncnc1 + [CH3] (methyl radical)    414.8
C-H   [CH2]Cc1cncnc1C + [H] (hydrogen atom)    424.4
C-C   [CH2]C (ethyl radical) + Cc1[c]cncn1     432.4
C-H   CCc1[c]ncnc1C + [H] (hydrogen atom)      444.8
C-H   CCc1cn[c]nc1C + [H] (hydrogen atom)      454.9